Computed conformers (gas phase, atoms numbered as in the SMILES, hydrogens last, from a machine-learned potential, ±0.4 kJ/mol):

NC(=O)[C@@H]1CC[C@@]23CCC[C@H]2NCC[C@@H]3NC1

| conformer | shape | ΔE (kJ/mol) |
| --- | --- | --- |
| 1 | H18-N1-C2-O3 -6°; N1-C2-C4-C5 -127° | 0.00 |
| 2 | H18-N1-C2-O3 5°; N1-C2-C4-C5 -127° | 1.10 |
| 3 | H18-N1-C2-O3 167°; N1-C2-C4-C5 55° | 8.54 |

NC(=O)[C@@H]1CC[C@]23CCC[C@@H]2NCC[C@@H]3NC1

| conformer | shape | ΔE (kJ/mol) |
| --- | --- | --- |
| 1 | H18-N1-C2-O3 -179°; N1-C2-C4-C5 -139°; C6 on C7 axial; C8 on C7 equatorial; C10 on C11 equatorial; N16 on C15 equatorial | 0.00 |
| 2 | H18-N1-C2-O3 -166°; N1-C2-C4-C5 -180°; C6 on C7 axial; C8 on C7 equatorial; C10 on C11 equatorial; N16 on C15 equatorial | 3.26 |
| 3 | H18-N1-C2-O3 -170°; N1-C2-C4-C5 -68°; C6 on C7 axial; C8 on C7 equatorial; C10 on C11 equatorial; N16 on C15 equatorial | 3.42 |
| 4 | H18-N1-C2-O3 5°; N1-C2-C4-C5 75°; C6 on C7 axial; C8 on C7 equatorial; C10 on C11 equatorial; N16 on C15 equatorial | 4.39 |
| 5 | H18-N1-C2-O3 -1°; N1-C2-C4-C5 89°; hydrogen bond N1-H···N16 2.01 Å | 8.53 |

N#C[C@@H]1CCOC1

| conformer | shape | ΔE (kJ/mol) |
| --- | --- | --- |
| 1 | differs in other angles | 0.00 |
| 2 | differs in other angles | 3.00 |